## Enthalpies of isomers, calculated (gas phase, 298.15 K)

### C10H18 (±0.2 kcal/mol)

isomer: ΔH relative to the lowest isomer listed (kcal/mol)
C/C=C(\C1CC1)C(C)(C)C: 0.0
C/C=C(/C1CC1)C(C)(C)C: 1.7

### C8H11NO2S (±0.5 kcal/mol)

C#C/C=C\N[C@@H](C=C)S(C)(=O)=O: 83.3
Nc1ccc(C(O)(O)CS)cc1: 0.0
CN(Cc1ccco1)C(=O)CS: 25.3
COCNC(=O)Cc1cccs1: 15.8
C=C[C@@H](CC#N)O/C=C/[S@@](C)=O: 71.1
O[C@H](CS)[C@@H](O)c1ccncc1: 15.6
C=C[C@@H](O/C=C\CC#N)[S@](C)=O: 71.8
CN(CO)C(=O)Cc1cccs1: 12.4
CSC(O)(O)Cc1ccncc1: 11.9
N[C@@](O)(C[C@@H]1CO1)c1cccs1: 38.6
CC(=O)C[C@@](N)(O)c1cccs1: 8.9
C#C[C@@H](C=C)N/C=C\S(C)(=O)=O: 87.5

### C7H13BrO2S (±0.2 kcal/mol)

CS(=O)(=O)[C@H]1CC[C@H](Br)CC1: 0.3
CS(=O)(=O)[C@H]1CC[C@@H](Br)CC1: 0.0

### C12H18N6O3SSi (±0.3 kcal/mol)

C#C[C@@H]1CCCN[C@@]1(/C(S)=N/C[Si](C)(C)c1nnon1)[N+](=O)[O-]: 0.0
C#C[C@@H]1CCCN[C@]1(/C(S)=N/C[Si](C)(C)c1nnon1)[N+](=O)[O-]: 0.9
C#C[C@@H]1CCCN[C@]1(/C(S)=N\C[Si](C)(C)c1nnon1)[N+](=O)[O-]: 8.5

### C11H17PS (±0.6 kcal/mol)

CP(C)[C@@H]1CC[C@H](c2cccs2)C1: 5.3
Cc1ccc(CSCP(C)C)cc1: 0.0

### C12H14 (±0.2 kcal/mol)

C=C[C@@H]1C[C@@H]1Cc1ccccc1: 1.0
C=C[C@@H]1C[C@H]1Cc1ccccc1: 0.0